## Computed electron affinities of radicals (gas phase, 298.15 K, ±2 kJ/mol)

radical: anion, electron affinity (kJ/mol)
- COCC=C[CH]C=O: COCC=C[CH-]C=O, 188
- COCC=CCB([O])O: COCC=CCB([O-])O, 292